Distorted molecules, calculated positions (Å), displacements from the relaxed shape (Å), forces (eV/Å, ±0.009) and work on the way back, half of force times distance (eV). Atoms in the order of the SMILES, hydrogens last

# CC/C=C\[C@H](O)c1ccncc1

{"atoms": ["C", "C", "C", "C", "C", "O", "C", "C", "C", "N", "C", "C", "H", "H", "H", "H", "H", "H", "H", "H", "H", "H", "H", "H", "H"],
 "positions": [[1.091, 2.776, 1.539], [0.103, 1.756, 2.104], [0.663, 0.367, 2.061], [0.179, -0.576, 1.33], [-0.956, -0.693, 0.421], [-1.869, -1.71, 0.819], [-0.535, -0.972, -1.001], [0.281, -0.064, -1.671], [0.659, -0.334, -2.977], [0.289, -1.43, -3.647], [-0.49, -2.292, -2.994], [-0.928, -2.113, -1.684], [0.695, 3.787, 1.617], [2.037, 2.741, 2.079], [1.3, 2.573, 0.49], [-0.115, 2.012, 3.143], [-0.839, 1.818, 1.561], [1.544, 0.209, 2.676], [0.765, -1.614, 1.395], [-1.46, 0.277, 0.432], [-2.026, -1.601, 1.759], [0.622, 0.839, -1.183], [1.291, 0.362, -3.516], [-0.785, -3.176, -3.545], [-1.565, -2.844, -1.211]],
 "displacements": [[0.0, 0.0, 0.0], [0.0, 0.0, 0.0], [0.0, 0.0, 0.0], [-0.054, 0.094, -0.006], [0.0, 0.0, 0.0], [0.0, 0.0, 0.0], [0.0, 0.0, 0.0], [0.0, 0.0, 0.0], [0.0, 0.0, 0.0], [0.0, 0.0, 0.0], [0.0, 0.0, 0.0], [0.0, 0.0, 0.0], [0.0, 0.0, 0.0], [0.0, 0.0, 0.0], [0.0, 0.0, 0.0], [0.0, 0.0, 0.0], [0.0, 0.0, 0.0], [0.0, 0.0, 0.0], [0.0, 0.0, 0.0], [0.0, 0.0, 0.0], [0.0, 0.0, 0.0], [0.0, 0.0, 0.0], [0.0, 0.0, 0.0], [0.0, 0.0, 0.0], [0.0, 0.0, 0.0]],
 "forces": [[-0.041, 0.021, 0.034], [0.135, 0.261, 0.168], [0.296, 2.766, 1.27], [2.006, -5.847, -0.613], [-1.097, 0.779, -0.52], [0.189, 0.042, 0.116], [0.111, 0.013, 0.058], [-0.011, -0.017, 0.006], [0.009, 0.019, -0.008], [0.0, -0.013, -0.011], [-0.006, 0.029, 0.022], [-0.025, -0.018, 0.019], [0.011, 0.013, -0.003], [0.004, -0.001, -0.001], [0.01, -0.004, -0.021], [-0.017, 0.047, 0.021], [0.024, -0.017, 0.014], [-0.068, -0.16, -0.113], [-1.231, 2.101, -0.158], [-0.321, 0.006, -0.251], [0.001, -0.018, -0.027], [0.008, 0.01, 0.004], [-0.003, -0.009, 0.002], [0.001, -0.009, -0.007], [0.013, 0.003, 0.0]],
 "work": [[0.0], [0.0], [0.0], [0.327], [0.0], [0.0], [0.0], [0.0], [0.0], [0.0], [0.0], [0.0], [0.0], [0.0], [0.0], [0.0], [0.0], [0.0], [0.0], [0.0], [0.0], [0.0], [0.0], [0.0], [0.0]]}

Sum of the work: 0.327 eV. Energy above the relaxed shape: 0.346 eV

# COC(=O)/C=N\C(=O)Cc1ccc(C)cc1

{"atoms": ["C", "O", "C", "O", "C", "N", "C", "O", "C", "C", "C", "C", "C", "C", "C", "C", "H", "H", "H", "H", "H", "H", "H", "H", "H", "H", "H", "H", "H"],
 "positions": [[-3.639, -0.132, -2.124], [-2.268, 0.046, -2.508], [-1.352, -0.588, -2.039], [-1.707, -1.557, -1.027], [-0.005, -0.496, -2.336], [0.968, -1.234, -2.016], [0.83, -2.413, -1.252], [0.637, -3.474, -1.786], [1.145, -2.276, 0.229], [1.109, -0.881, 0.787], [-0.035, -0.391, 1.412], [-0.075, 0.91, 1.904], [1.025, 1.757, 1.785], [0.995, 3.15, 2.348], [2.168, 1.265, 1.156], [2.211, -0.035, 0.667], [-4.203, 0.572, -2.723], [-3.951, -1.153, -2.328], [-3.758, 0.076, -1.065], [0.159, 0.372, -2.966], [2.134, -2.716, 0.364], [0.433, -2.925, 0.735], [-0.902, -1.03, 1.505], [-0.973, 1.27, 2.388], [1.435, 3.173, 3.345], [1.562, 3.839, 1.724], [-0.025, 3.52, 2.428], [3.035, 1.905, 1.049], [3.107, -0.394, 0.177]],
 "displacements": [[0.0, 0.0, 0.0], [0.0, 0.0, 0.0], [0.059, 0.161, -0.169], [0.0, 0.0, 0.0], [0.0, 0.0, 0.0], [0.0, 0.0, 0.0], [0.0, 0.0, 0.0], [0.0, 0.0, 0.0], [0.0, 0.0, 0.0], [0.0, 0.0, 0.0], [0.0, 0.0, 0.0], [0.0, 0.0, 0.0], [0.0, 0.0, 0.0], [0.0, 0.0, 0.0], [0.0, 0.0, 0.0], [0.0, 0.0, 0.0], [0.0, 0.0, 0.0], [0.0, 0.0, 0.0], [0.0, 0.0, 0.0], [0.0, 0.0, 0.0], [0.0, 0.0, 0.0], [0.0, 0.0, 0.0], [0.0, 0.0, 0.0], [0.0, 0.0, 0.0], [0.0, 0.0, 0.0], [0.0, 0.0, 0.0], [0.0, 0.0, 0.0], [0.0, 0.0, 0.0], [0.0, 0.0, 0.0]],
 "forces": [[-0.163, -0.269, 0.301], [-2.857, 4.16, -3.565], [-2.523, -10.147, 10.066], [2.078, 4.503, -4.721], [2.487, 1.866, -2.024], [-0.016, -0.145, 0.192], [-0.297, -0.231, 0.118], [0.107, 0.089, -0.026], [-0.04, 0.037, -0.028], [-0.015, 0.022, -0.016], [-0.012, -0.018, 0.019], [0.042, -0.019, -0.019], [-0.007, 0.001, -0.014], [0.026, 0.007, -0.005], [0.013, 0.006, 0.006], [-0.004, 0.007, 0.001], [0.15, 0.028, -0.051], [0.172, -0.009, 0.027], [0.161, -0.05, -0.021], [0.716, 0.15, -0.207], [0.037, -0.006, -0.008], [-0.01, 0.007, -0.02], [-0.007, 0.0, -0.032], [-0.022, 0.005, 0.015], [0.003, 0.001, 0.013], [-0.003, -0.002, -0.002], [-0.018, 0.002, -0.002], [-0.001, 0.0, 0.0], [0.006, 0.0, 0.001]],
 "work": [[0.0], [0.0], [1.742], [0.0], [0.0], [0.0], [0.0], [0.0], [0.0], [0.0], [0.0], [0.0], [0.0], [0.0], [0.0], [0.0], [0.0], [0.0], [0.0], [0.0], [0.0], [0.0], [0.0], [0.0], [0.0], [0.0], [0.0], [0.0], [0.0]]}

Sum of the work: 1.742 eV. Energy above the relaxed shape: 2.026 eV